Conformers (calculated, gas phase, atoms numbered as in the SMILES, hydrogens last, ±0.1 kcal/mol)

CC(=O)[C@@H]1C[C@@H](N)C(=O)O1

{"conformer": "1", "shape": "C1-C2-C4-C5 136°; C5-C6-N7-H18 60°", "delta_e_kcal_per_mol": 0.00}
{"conformer": "2", "shape": "C1-C2-C4-C5 142°; C5-C6-N7-H18 171°", "delta_e_kcal_per_mol": 0.67}
{"conformer": "3", "shape": "C1-C2-C4-C5 -92°; C5-C6-N7-H18 -94°", "delta_e_kcal_per_mol": 1.12}
{"conformer": "4", "shape": "C1-C2-C4-C5 142°; C5-C6-N7-H18 172°", "delta_e_kcal_per_mol": 1.70}

19
CC(=O)[C@@H]1C[C@@H](N)C(=O)O1 conformer 1, 0.00 kcal/mol
C 2.2750 0.3660 1.3646
C 1.0185 -0.4471 1.4762
O 0.9950 -1.5783 1.9033
C -0.2973 0.2123 1.0589
C -1.1768 -0.6993 0.2105
C -0.7056 -0.3653 -1.1949
N -1.6740 -0.6343 -2.2311
C -0.2787 1.0952 -1.0554
O -0.1503 1.9075 -1.9220
O -0.0542 1.3818 0.2555
H 3.0944 -0.1747 1.8260
H 2.1384 1.3399 1.8331
H 2.4986 0.5595 0.3151
H -0.7903 0.5487 1.9705
H -1.0558 -1.7422 0.4843
H -2.2246 -0.4185 0.3210
H 0.2046 -0.9299 -1.4196
H -2.5104 -0.0864 -2.0704
H -1.3064 -0.3350 -3.1256

19
CC(=O)[C@@H]1C[C@@H](N)C(=O)O1 conformer 2, 0.67 kcal/mol
C 0.6020 2.7905 -0.6857
C 1.0550 1.6525 0.1793
O 2.1228 1.6299 0.7489
C 0.0986 0.4913 0.3798
C 0.7703 -0.8768 0.4185
C -0.3472 -1.7856 -0.0621
N -1.2449 -2.1180 1.0417
C -1.1434 -0.8691 -0.9821
O -1.9435 -1.1837 -1.8120
O -0.8445 0.4248 -0.7046
H -0.3615 3.1606 -0.3354
H 0.4442 2.4372 -1.7037
H 1.3460 3.5797 -0.6656
H -0.4628 0.6750 1.2994
H 1.1339 -1.1279 1.4107
H 1.6112 -0.8943 -0.2741
H 0.0111 -2.6453 -0.6310
H -2.0642 -2.5971 0.6899
H -0.7830 -2.7437 1.6880

19
CC(=O)[C@@H]1C[C@@H](N)C(=O)O1 conformer 3, 1.12 kcal/mol
C -2.5409 -0.5352 1.2617
C -1.0991 -0.8559 0.9807
O -0.6972 -1.9718 0.7541
C -0.1517 0.3386 0.9465
C -0.0348 0.8792 -0.4871
C 1.0981 0.0247 -1.0424
N 1.9179 0.6746 -2.0452
C 1.9267 -0.2455 0.2020
O 3.0798 -0.5525 0.2453
O 1.1686 -0.0599 1.3090
H -2.6421 -0.2490 2.3094
H -2.8701 0.3146 0.6631
H -3.1623 -1.4012 1.0592
H -0.4721 1.0958 1.6593
H 0.2838 1.9203 -0.4749
H -0.9652 0.7981 -1.0459
H 0.7093 -0.9521 -1.3512
H 1.5883 0.4607 -2.9752
H 2.8630 0.3165 -1.9683

19
CC(=O)[C@@H]1C[C@@H](N)C(=O)O1 conformer 4, 1.70 kcal/mol
C 0.6456 -1.7460 -2.2146
C -0.4959 -0.9917 -1.6015
O -1.5419 -0.7812 -2.1717
C -0.3382 -0.5038 -0.1695
C -0.9464 0.8748 0.0872
C -0.0566 1.4305 1.1847
N -0.5740 1.1202 2.5144
C 1.2707 0.7222 0.9278
O 2.3552 1.0103 1.3373
O 1.0523 -0.3951 0.1763
H 1.5178 -1.0980 -2.2889
H 0.3532 -2.1067 -3.1951
H 0.9318 -2.5761 -1.5690
H -0.7842 -1.2686 0.4746
H -0.8681 1.4751 -0.8175
H -1.9909 0.8241 0.3776
H 0.0900 2.5048 1.1164
H 0.1077 1.3816 3.2163
H -0.7282 0.1239 2.6152

CC(=O)[C@@H]1C[C@H](N)OC1=O

{"conformer": "1", "shape": "C1-C2-C4-C5 -163°; C5-C6-N7-H18 -47°; hydrogen bond N7-H···O3 2.20 Å", "delta_e_kcal_per_mol": 0.00}
{"conformer": "2", "shape": "C1-C2-C4-C5 -168°; C5-C6-N7-H18 -179°", "delta_e_kcal_per_mol": 1.38}
{"conformer": "3", "shape": "C1-C2-C4-C5 83°; C5-C6-N7-H18 -59°", "delta_e_kcal_per_mol": 3.63}
{"conformer": "4", "shape": "C1-C2-C4-C5 151°; C5-C6-N7-H18 55°", "delta_e_kcal_per_mol": 4.16}

19
CC(=O)[C@@H]1C[C@H](N)OC1=O conformer 1, 0.00 kcal/mol
C -0.7788 -2.4213 -0.9030
C -0.7776 -0.9442 -0.6520
O -1.2061 -0.1350 -1.4453
C -0.1554 -0.4924 0.6668
C -0.5100 0.9260 1.0794
C 0.6388 1.7802 0.5360
N 0.3025 2.4207 -0.6776
O 1.7642 0.8365 0.4078
C 1.3576 -0.4390 0.4452
O 2.0903 -1.3764 0.3014
H -1.1073 -2.6294 -1.9158
H -1.4462 -2.9054 -0.1888
H 0.2236 -2.8140 -0.7286
H -0.3527 -1.2441 1.4283
H -0.5437 0.9984 2.1638
H -1.4572 1.2621 0.6686
H 1.0015 2.5152 1.2480
H -0.1394 1.7866 -1.3309
H 1.0960 2.8752 -1.1033

19
CC(=O)[C@@H]1C[C@H](N)OC1=O conformer 2, 1.38 kcal/mol
C 1.8963 -2.2689 -0.1808
C 1.0875 -1.2694 0.5905
O 0.8329 -1.3889 1.7663
C 0.5798 -0.0607 -0.1944
C 0.0089 1.0575 0.6545
C -1.1243 1.6196 -0.1877
N -2.1829 2.1408 0.5862
O -1.5474 0.4888 -1.0275
C -0.5934 -0.4537 -1.0957
O -0.6904 -1.4372 -1.7732
H 2.8230 -1.7991 -0.5143
H 1.3425 -2.5705 -1.0691
H 2.1227 -3.1251 0.4460
H 1.3766 0.2797 -0.8605
H 0.7297 1.8247 0.9209
H -0.3930 0.6324 1.5743
H -0.7854 2.3853 -0.8844
H -2.9383 2.4903 0.0156
H -2.5445 1.4544 1.2333

19
CC(=O)[C@@H]1C[C@H](N)OC1=O conformer 3, 3.63 kcal/mol
C 0.4495 0.1949 2.4742
C 1.1650 0.8709 1.3387
O 1.8583 1.8495 1.4954
C 0.9631 0.3114 -0.0602
C -0.3118 0.8124 -0.7329
C -0.6459 -0.3037 -1.7101
N -2.0255 -0.3998 -1.9967
O -0.1212 -1.5118 -1.0657
C 0.8051 -1.1990 -0.1355
O 1.3921 -2.0240 0.5031
H -0.5810 -0.0408 2.2063
H 0.4745 0.8327 3.3514
H 0.9489 -0.7511 2.6814
H 1.8409 0.5843 -0.6482
H -0.1973 1.7712 -1.2287
H -1.1239 0.8957 -0.0069
H -0.0974 -0.2010 -2.6458
H -2.5697 -0.5574 -1.1602
H -2.2239 -1.1344 -2.6596

19
CC(=O)[C@@H]1C[C@H](N)OC1=O conformer 4, 4.16 kcal/mol
C 1.8106 -1.5834 0.4443
C 0.9256 -0.9763 -0.6022
O 1.3282 -0.6597 -1.6966
C -0.5638 -0.8049 -0.2660
C -1.1999 0.3694 -0.9914
C -1.0451 1.4682 0.0520
N 0.3069 1.9701 0.0408
O -1.2355 0.8020 1.3114
C -0.8310 -0.4884 1.1988
O -0.7487 -1.2230 2.1384
H 1.9717 -0.8454 1.2313
H 1.3303 -2.4401 0.9134
H 2.7609 -1.8583 -0.0011
H -1.0309 -1.7658 -0.4855
H -0.6935 0.5977 -1.9255
H -2.2552 0.1882 -1.1825
H -1.8223 2.2300 0.0108
H 0.5746 2.2842 -0.8816
H 0.4173 2.7356 0.6911

CC(=O)[C@@H]1C[C@@H](S(C)(=O)=O)C(=O)O1

{"conformer": "1", "shape": "C1-C2-C4-C5 154°; C5-C6-S7-C8 178°", "delta_e_kcal_per_mol": 0.00}
{"conformer": "2", "shape": "C1-C2-C4-C5 146°; C5-C6-S7-C8 180°", "delta_e_kcal_per_mol": 1.34}
{"conformer": "3", "shape": "C1-C2-C4-C5 -178°; C5-C6-S7-C8 -179°", "delta_e_kcal_per_mol": 1.40}

CC(=O)[C@@H]1C[C@H](S(C)(=O)=O)C(=O)O1

{"conformer": "1", "shape": "C1-C2-C4-C5 134°; C5-C6-S7-C8 -179°", "delta_e_kcal_per_mol": 0.00}
{"conformer": "2", "shape": "C1-C2-C4-C5 95°; C5-C6-S7-C8 179°", "delta_e_kcal_per_mol": 0.95}
{"conformer": "3", "shape": "C1-C2-C4-C5 -52°; C5-C6-S7-C8 -167°", "delta_e_kcal_per_mol": 3.76}
{"conformer": "4", "shape": "C1-C2-C4-C5 -66°; C5-C6-S7-C8 -177°", "delta_e_kcal_per_mol": 4.87}

CC(=O)[C@@H]1C[C@@H](S)C(=O)O1

{"conformer": "1", "shape": "C1-C2-C4-C5 139°; C5-C6-S7-H18 163°", "delta_e_kcal_per_mol": 0.00}
{"conformer": "2", "shape": "C1-C2-C4-C5 140°; C5-C6-S7-H18 154°", "delta_e_kcal_per_mol": 0.49}
{"conformer": "3", "shape": "C1-C2-C4-C5 -93°; C5-C6-S7-H18 156°", "delta_e_kcal_per_mol": 1.53}
{"conformer": "4", "shape": "C1-C2-C4-C5 98°; C5-C6-S7-H18 60°", "delta_e_kcal_per_mol": 1.60}
{"conformer": "5", "shape": "C1-C2-C4-C5 138°; C5-C6-S7-H18 -62°", "delta_e_kcal_per_mol": 1.81}

18
CC(=O)[C@@H]1C[C@@H](S)C(=O)O1 conformer 1, 0.00 kcal/mol
C -0.3406 -1.1638 -2.4956
C -0.1690 0.1739 -1.8421
O 0.1350 1.1799 -2.4417
C -0.4239 0.2759 -0.3478
C 0.5823 1.1591 0.3869
C 0.5911 0.5368 1.7743
S -0.7325 1.2745 2.7822
C 0.2320 -0.9122 1.5040
O 0.3872 -1.8520 2.2241
O -0.3340 -1.0154 0.2736
H -0.2097 -1.0617 -3.5677
H 0.3838 -1.8670 -2.0862
H -1.3262 -1.5676 -2.2648
H -1.4436 0.6454 -0.2084
H 1.5648 1.0628 -0.0741
H 0.2995 2.2075 0.3691
H 1.5409 0.6045 2.2941
H -0.7371 0.3194 3.7201

18
CC(=O)[C@@H]1C[C@@H](S)C(=O)O1 conformer 2, 0.49 kcal/mol
C -1.6061 -1.9635 -0.2975
C -1.6108 -0.4646 -0.3679
O -2.2731 0.1624 -1.1621
C -0.7601 0.2958 0.6518
C -0.0367 1.4992 0.0540
C 1.2832 0.8742 -0.3742
S 2.6730 2.0232 -0.3672
C 1.4655 -0.2623 0.6202
O 2.4637 -0.8616 0.8813
O 0.2672 -0.5518 1.1907
H -0.6243 -2.3442 -0.5795
H -2.3647 -2.3562 -0.9661
H -1.7811 -2.2933 0.7259
H -1.4146 0.5695 1.4790
H 0.1405 2.2508 0.8214
H -0.6079 1.9353 -0.7595
H 1.1873 0.4153 -1.3612
H 3.5990 1.0720 -0.1890

18
CC(=O)[C@@H]1C[C@@H](S)C(=O)O1 conformer 3, 1.53 kcal/mol
C 0.7717 1.5428 -2.1575
C -0.0773 1.2162 -0.9616
O -1.2716 1.3900 -0.9224
C 0.6496 0.5828 0.2211
C 0.5780 -0.9490 0.1093
C -0.7469 -1.2344 0.8038
S -0.7889 -2.8478 1.6112
C -0.8664 -0.0880 1.7977
O -1.5713 -0.0190 2.7562
O -0.0118 0.9048 1.4388
H 0.1417 1.7751 -3.0097
H 1.4398 0.7143 -2.3951
H 1.3983 2.4039 -1.9202
H 1.6701 0.9529 0.2902
H 0.6140 -1.3011 -0.9193
H 1.3993 -1.3981 0.6658
H -1.5807 -1.1376 0.1089
H -1.7476 -2.5079 2.4827

18
CC(=O)[C@@H]1C[C@@H](S)C(=O)O1 conformer 4, 1.60 kcal/mol
C -1.7168 -1.3493 -1.3555
C -0.9144 -1.5669 -0.1080
O -1.1701 -2.4145 0.7162
C 0.2560 -0.6389 0.1610
C -0.1235 0.4781 1.1387
C 0.8124 1.5957 0.7089
S 2.4305 1.5968 1.5343
C 0.9840 1.3373 -0.7805
O 1.3270 2.0919 -1.6357
O 0.6727 0.0332 -1.0344
H -1.0893 -1.5202 -2.2290
H -2.5661 -2.0242 -1.3564
H -2.0530 -0.3138 -1.4138
H 1.0837 -1.2403 0.5390
H -1.1591 0.7785 0.9654
H -0.0096 0.1746 2.1739
H 0.4182 2.5959 0.8627
H 2.8174 0.3861 1.1132

CC(=O)[C@@H]1C[C@@H]([N+](=O)[O-])OC1=O

{"conformer": "1", "shape": "C1-C2-C4-C5 -168°; C5-C6-N7-O8 79°", "delta_e_kcal_per_mol": 0.00}
{"conformer": "2", "shape": "C1-C2-C4-C5 -166°; C5-C6-N7-O8 -99°", "delta_e_kcal_per_mol": 2.27}

19
CC(=O)[C@@H]1C[C@@H]([N+](=O)[O-])OC1=O conformer 1, 0.00 kcal/mol
C 1.7059 -1.0727 2.0845
C 0.3168 -0.8725 1.5614
O -0.6639 -1.3760 2.0549
C 0.1860 0.0276 0.3288
C -1.2399 0.4374 0.0040
C -1.2585 0.3888 -1.5180
N -0.8643 1.7592 -2.0418
O 0.3220 2.0352 -2.0398
O -1.7814 2.4961 -2.3568
O -0.2981 -0.5361 -1.9140
C 0.6352 -0.7210 -0.9221
O 1.5976 -1.3979 -1.0863
H 2.3529 -1.4092 1.2749
H 1.6961 -1.7919 2.8966
H 2.0954 -0.1174 2.4390
H 0.8596 0.8794 0.4323
H -1.9259 -0.3093 0.3992
H -1.5245 1.4137 0.3855
H -2.2111 0.1666 -1.9822

19
CC(=O)[C@@H]1C[C@@H]([N+](=O)[O-])OC1=O conformer 2, 2.27 kcal/mol
C -1.8667 -0.9076 2.0850
C -1.4761 -0.2232 0.8116
O -2.2425 0.0096 -0.0925
C 0.0037 0.1654 0.6792
C 0.2566 1.1327 -0.4623
C 0.7251 0.2187 -1.6008
N 1.9830 0.7966 -2.2061
O 1.8262 1.4415 -3.2295
O 3.0248 0.6320 -1.6031
O 1.0394 -1.0305 -1.0614
C 0.7471 -1.0978 0.2706
O 1.0005 -2.0540 0.9309
H -1.1797 -1.7292 2.2874
H -2.8889 -1.2642 2.0165
H -1.7769 -0.1999 2.9103
H 0.3875 0.4913 1.6430
H -0.6392 1.6730 -0.7491
H 1.0477 1.8324 -0.2051
H 0.0285 0.1130 -2.4245